Geometry and vibrations, calculated (isolated molecules, Å, at the energy minimum)

C=C(CO/C=C/C#N)c1ccc(OC)cc1, C13H13NO2

29
C=C(CO/C=C/C#N)c1ccc(OC)cc1
C 2.776 -0.218 -0.891
C 1.563 -0.777 -0.800
C 1.451 -2.280 -0.776
O 0.460 -2.772 0.127
C 0.690 -2.639 1.437
C 1.770 -2.102 2.029
C 1.836 -2.066 3.451
N 1.908 -2.026 4.607
C 0.317 0.012 -0.775
C -0.861 -0.461 -1.368
C -2.015 0.298 -1.367
C -2.031 1.551 -0.752
O -3.212 2.217 -0.796
C -3.258 3.487 -0.173
C -0.879 2.031 -0.135
C 0.278 1.256 -0.150
H 3.673 -0.823 -0.864
H 2.899 0.848 -1.017
H 2.419 -2.728 -0.542
H 1.127 -2.654 -1.745
H -0.127 -3.039 2.020
H 2.591 -1.669 1.481
H -0.877 -1.432 -1.842
H -2.922 -0.062 -1.832
H -3.056 3.408 0.896
H -4.265 3.858 -0.325
H -2.543 4.174 -0.629
H -0.870 2.983 0.371
H 1.160 1.623 0.357

Vibrational wavenumbers, cm⁻¹: 17, 39, 64, 93, 104, 132, 143, 171, 182, 240, 260, 278, 300, 318, 371, 422, 445, 480, 498, 516, 525, 535, 591, 644, 649, 682, 720, 760, 796, 824, 825, 850, 920, 941, 956, 975, 979, 991, 1022, 1029, 1064, 1080, 1135, 1140, 1183, 1199, 1213, 1233, 1289, 1293, 1315, 1321, 1338, 1360, 1368, 1392, 1441, 1459, 1480, 1501, 1507, 1517, 1557, 1620, 1662, 1678, 1681, 2274, 3024, 3047, 3094, 3110, 3145, 3161, 3187, 3191, 3210, 3210, 3222, 3235, 3238
Zero-point energy: 6.302 eV
Entropy at 298.15 K (vibrations below 60 cm^-1 counted as 60): 517.6 J/(mol K)
Rotational constants (GHz): 0.822, 0.278, 0.249

C=C(CO/C=C\C(=O)O)[Si](C)(C)C, C9H16O3Si

29
C=C(CO/C=C\C(=O)O)[Si](C)(C)C
C -0.074 -2.832 -0.115
C 0.176 -1.603 0.354
C -0.556 -1.132 1.579
O -1.122 0.173 1.376
C -2.251 0.186 0.665
C -2.852 1.302 0.222
C -2.316 2.649 0.399
O -1.243 2.954 0.862
O -3.192 3.582 -0.052
Si 1.429 -0.441 -0.444
C 2.606 -1.468 -1.468
C 2.336 0.446 0.924
C 0.562 0.802 -1.529
H -0.808 -3.483 0.350
H 0.453 -3.235 -0.970
H 0.127 -1.001 2.417
H -1.344 -1.831 1.874
H -2.698 -0.783 0.468
H -3.790 1.197 -0.298
H -2.760 4.433 0.093
H 2.093 -1.980 -2.283
H 3.116 -2.219 -0.864
H 3.366 -0.825 -1.916
H 3.096 1.111 0.511
H 1.641 1.057 1.503
H 2.834 -0.250 1.601
H -0.034 1.486 -0.925
H -0.092 0.315 -2.253
H 1.296 1.392 -2.081

Vibrational wavenumbers, cm⁻¹: 18, 42, 48, 62, 86, 116, 137, 156, 168, 182, 182, 189, 205, 220, 238, 325, 349, 355, 375, 384, 547, 563, 588, 604, 657, 685, 703, 706, 717, 753, 770, 780, 789, 814, 867, 871, 874, 888, 962, 969, 976, 1013, 1058, 1137, 1156, 1242, 1273, 1287, 1288, 1295, 1317, 1345, 1384, 1450, 1456, 1461, 1465, 1470, 1472, 1475, 1481, 1508, 1652, 1696, 1791, 3022, 3025, 3027, 3028, 3106, 3107, 3108, 3110, 3111, 3113, 3115, 3126, 3143, 3204, 3235, 3776
Zero-point energy: 6.413 eV
Entropy at 298.15 K (vibrations below 60 cm^-1 counted as 60): 548.0 J/(mol K)
Rotational constants (GHz): 1.124, 0.406, 0.357

C=C(CO/C=C\C(=O)OC)C(F)F, C8H10F2O3

23
C=C(CO/C=C\C(=O)OC)C(F)F
C -0.136 3.143 2.242
C -0.621 2.225 1.413
C -0.240 2.143 -0.029
O 0.190 0.800 -0.263
C 0.497 0.509 -1.533
C 0.751 -0.734 -1.966
C 0.674 -1.929 -1.119
O 0.346 -1.976 0.042
O 1.022 -3.023 -1.830
C 0.973 -4.244 -1.089
C -1.600 1.178 1.859
F -2.727 1.270 1.092
F -1.975 1.375 3.145
H -0.451 3.186 3.273
H 0.584 3.872 1.897
H 0.563 2.846 -0.257
H -1.102 2.356 -0.666
H 0.549 1.350 -2.216
H 1.021 -0.866 -3.001
H 1.261 -5.020 -1.789
H 1.665 -4.206 -0.252
H -0.030 -4.420 -0.711
H -1.214 0.165 1.758

Vibrational wavenumbers, cm⁻¹: 22, 29, 42, 57, 84, 118, 149, 158, 173, 237, 275, 285, 338, 366, 385, 460, 519, 524, 608, 686, 727, 746, 786, 816, 910, 923, 963, 967, 999, 1031, 1048, 1068, 1100, 1144, 1154, 1186, 1214, 1230, 1257, 1304, 1316, 1392, 1398, 1439, 1456, 1465, 1487, 1496, 1509, 1511, 1702, 1724, 1778, 3030, 3064, 3085, 3116, 3144, 3148, 3162, 3177, 3234, 3261
Zero-point energy: 4.785 eV
Entropy at 298.15 K (vibrations below 60 cm^-1 counted as 60): 499.2 J/(mol K)
Rotational constants (GHz): 1.463, 0.347, 0.309